**Calculated bond dissociation enthalpies of ClC1CCCC(Cc2ccccc2)O1 (isolated molecules, 298.15 K, some bonds left out, ±0.6 kcal/mol)**

| bond | radicals formed | bond dissociation enthalpy (kcal/mol) |
| --- | --- | --- |
| C-C | ClC1CCC[CH]O1 + [CH2]c1ccccc1 | 78.0 |
| C-Cl | [Cl] + [CH]1CCCC(Cc2ccccc2)O1 | 85.0 |
| C-H | ClC1CCCC([CH]c2ccccc2)O1 + [H] | 89.2 |
| C-H | ClC1CCC[C](Cc2ccccc2)O1 + [H] | 96.2 |
| C-H | Cl[C]1CCCC(Cc2ccccc2)O1 + [H] | 96.4 |
| C-H | ClC1C[CH]CC(Cc2ccccc2)O1 + [H] | 99.3 |
| C-H | ClC1CC[CH]C(Cc2ccccc2)O1 + [H] | 100.5 |
| C-C | [CH2]C1CCCC(Cl)O1 + [c]1ccccc1 | 104.8 |
| C-H | ClC1CCCC(Cc2[c]cccc2)O1 + [H] | 112.2 |
| C-H | ClC1CCCC(Cc2c[c]ccc2)O1 + [H] | 114.9 |
| C-H | ClC1CCCC(Cc2cc[c]cc2)O1 + [H] | 115.3 |